Computed bond lengths and angles (gas phase, atoms numbered as in the SMILES, hydrogens last)

COC(=O)[C@@]1([N+](=O)[O-])C[C@H](C)C1:

| bond | length (Å) |
| --- | --- |
| C1-O2 | 1.435 |
| O2-C3 | 1.332 |
| C3=O4 | 1.202 |
| C3-C5 | 1.515 |
| C5-N6 | 1.497 |
| N6=O7 | 1.222 |
| N6-O8 | 1.218 |
| C5-C9 | 1.538 |
| C9-C10 | 1.549 |
| C10-C11 | 1.511 |
| C10-C12 | 1.548 |
| C12-C5 | 1.535 |
| C1-H13 | 1.086 |
| C1-H14 | 1.083 |
| C1-H15 | 1.086 |
| C9-H16 | 1.087 |
| C9-H17 | 1.088 |
| C10-H18 | 1.089 |
| C11-H19 | 1.090 |
| C11-H20 | 1.090 |
| C11-H21 | 1.091 |
| C12-H22 | 1.085 |
| C12-H23 | 1.090 |

| angle | value (degrees) |
| --- | --- |
| C1-O2-C3 | 114.7 |
| O2-C3-O4 | 125.0 |
| O2-C3-C5 | 111.1 |
| O4-C3-C5 | 123.8 |
| C3-C5-N6 | 108.6 |
| C3-C5-C9 | 112.3 |
| C3-C5-C12 | 113.6 |
| N6-C5-C9 | 117.4 |
| N6-C5-C12 | 114.6 |
| C9-C5-C12 | 89.4 |
| C5-N6-O7 | 115.3 |
| C5-N6-O8 | 119.0 |
| O7-N6-O8 | 125.7 |
| C5-C9-C10 | 88.0 |

O=C(O)N(c1ccc(F)cc1)c1ccc(F)cc1:

| bond | length (Å) |
| --- | --- |
| O1=C2 | 1.208 |
| C2-O3 | 1.352 |
| C2-N4 | 1.369 |
| N4-C5 | 1.427 |
| C5:C6 | 1.393 |
| C6:C7 | 1.389 |
| C7:C8 | 1.383 |
| C8-F9 | 1.343 |
| C8:C10 | 1.382 |
| C10:C11 | 1.389 |
| N4-C12 | 1.430 |
| C12:C13 | 1.391 |
| C13:C14 | 1.389 |
| C14:C15 | 1.383 |
| C15-F16 | 1.342 |
| C15:C17 | 1.383 |
| C17:C18 | 1.389 |
| C11:C5 | 1.393 |
| C18:C12 | 1.390 |
| O3-H19 | 0.964 |
| C6-H20 | 1.078 |
| C7-H21 | 1.080 |
| C10-H22 | 1.080 |
| C11-H23 | 1.081 |
| C13-H24 | 1.081 |
| C14-H25 | 1.079 |
| C17-H26 | 1.079 |
| C18-H27 | 1.080 |

| angle | value (degrees) |
| --- | --- |
| O1-C2-O3 | 122.7 |
| O1-C2-N4 | 125.7 |
| O3-C2-N4 | 111.5 |
| C2-N4-C5 | 120.3 |
| C2-N4-C12 | 121.9 |
| C5-N4-C12 | 117.8 |
| N4-C5-C6 | 121.4 |
| N4-C5-C11 | 118.7 |
| C6-C5-C11 | 119.9 |
| C5-C6-C7 | 119.9 |
| C6-C7-C8 | 119.0 |
| C7-C8-F9 | 119.0 |
| C7-C8-C10 | 122.1 |
| F9-C8-C10 | 118.9 |